## Calculated conformers of CC(=O)Nc1ccc(Oc2nc[nH]n2)nc1C(=O)Oc1nnns1 (gas phase, atoms numbered as in the SMILES, hydrogens last, from a machine-learned potential, ±0.1 kcal/mol)

conformer	shape	energy above the lowest (kcal/mol)
1	C1-C2-N4-C5 -180°; C2-N4-C5-C6 1°; C7-C8-O9-C10 171°; C8-O9-C10-N11 -78°; N15-C16-C17-O18 -179°; hydrogen bond N4-H···O18 1.89 Å	0.00
2	C1-C2-N4-C5 178°; C2-N4-C5-C6 2°; C7-C8-O9-C10 -140°; C8-O9-C10-N11 -154°; N15-C16-C17-O18 169°; hydrogen bond N4-H···O18 1.89 Å	2.40
3	C1-C2-N4-C5 179°; C2-N4-C5-C6 1°; C7-C8-O9-C10 -39°; C8-O9-C10-N11 -31°; N15-C16-C17-O18 180°; hydrogen bond N4-H···O18 1.87 Å	3.18
4	C1-C2-N4-C5 179°; C2-N4-C5-C6 -6°; C7-C8-O9-C10 168°; C8-O9-C10-N11 -69°; N15-C16-C17-O18 -167°; hydrogen bond N4-H···O18 1.88 Å	3.98
5	C1-C2-N4-C5 -177°; C2-N4-C5-C6 -3°; C7-C8-O9-C10 -38°; C8-O9-C10-N11 -31°; N15-C16-C17-O18 -175°; hydrogen bond N4-H···O18 1.87 Å	6.40